Enthalpies of isomers (calculated, isolated molecules, 298.15 K)

C6H10ClNO (±0.008 eV):

isomer	enthalpy above the lowest of these (eV)
CN(C)/C=C\[C@@H](Cl)C=O	0.186
CN(C)/C=C/[C@@H](Cl)C=O	0.000

C15H28N4O2S2 (±0.014 eV):

isomer	enthalpy above the lowest of these (eV)
CCO[C@@H]1C[C@](NC)([C@@H](C)c2ncsn2)C[C@](CN)(SC)[C@@H]1O	0.000
CCO[C@@H]1C[C@@](NC)([C@H](C)c2ncsn2)C[C@](CN)(SC)[C@@H]1O	0.106
CCO[C@@H]1C[C@@](NC)([C@H](C)c2ncsn2)C[C@](CN)(SC)[C@H]1O	0.020

C3H5FO (±0.007 eV):

isomer	enthalpy above the lowest of these (eV)
CO/C=C/F	0.000
CO/C=C\F	0.009

C10H14FNO (±0.02 eV):

isomer	enthalpy above the lowest of these (eV)
CCOc1ccc(F)c(N(C)C)c1	1.025
Nc1ccc(C[C@@H](F)CCO)cc1	0.000
CC(C)(CCO)c1cccc(F)n1	0.032
NCC[C@@H](CO)c1ccc(F)cc1	0.354
C[C@@H]1C[C@H](CO)Cc2[nH]cc(F)c21	0.379

C8H9F3O3 (±0.01 eV):

isomer	enthalpy above the lowest of these (eV)
C=C[C@@H](O/C=C/OC(F)(F)F)C(C)=O	0.009
C=C[C@@H](O/C=C\OC(F)(F)F)C(C)=O	0.000

C12H22O2 (±0.01 eV):

isomer	enthalpy above the lowest of these (eV)
CC(C)(C)[C@@H]1C[C@H](C(C)(C)C)C(=O)O1	0.000
CC(C)(C)[C@@H]1C[C@@H](C(C)(C)C)C(=O)O1	0.041

C9H15ClO (±0.02 eV):

isomer	enthalpy above the lowest of these (eV)
CC(C)[C@@H]1C[C@@H](Cl)CCC1=O	0.000
CC(C)(C)C/C=C/C(=O)CCl	0.832
OCC[C@@H]1CCC=C[C@H]1CCl	0.863
CC(C)(C)[C@@H](C=O)/C=C/CCl	1.110

C8H11NO (±0.009 eV):

isomer	enthalpy above the lowest of these (eV)
C=C/C=C\C(=C)NC(C)=O	0.137
C=C/C=C/C(=C)NC(C)=O	0.000